# Reaction enthalpies from bond strengths, computed (gas phase, 298.15 K, bond dissociation enthalpies in kJ/mol, ±2 kJ/mol)

NC1CCC(CO)CNC1 + O → NO + OCC1CCCCNC1; broken N-C in NC1CCC(CO)CNC1 348, O-H in O 496; formed N-O in NO 266, C-H in OCC1CCCCNC1 408; ΔH 844 - 674 = 170 kJ/mol

CC#CCC=O + F → O=CCF + C#CC; broken C-C in CC#CCC=O 486, F-H in F 570; formed C-F in O=CCF 428, C-H in C#CC 558; ΔH 1056 - 986 = 70 kJ/mol

CN(C)c1ccc(CN)cn1 + ClCl → CN(C)c1ccc(Cl)cn1 + NCCl; broken C-C in CN(C)c1ccc(CN)cn1 406, Cl-Cl in ClCl 242; formed C-Cl in CN(C)c1ccc(Cl)cn1 409, C-Cl in NCCl 343; ΔH 648 - 752 = -104 kJ/mol